# Geometry of NC(=O)[C@H]1N[C@H](Br)CC[C@@H](Br)[C@H]1F, C7H11Br2FN2O, computed (gas phase, Å, at the energy minimum)

Rotational constants (GHz): 0.644, 0.241, 0.189

24
NC(=O)[C@H]1N[C@H](Br)CC[C@@H](Br)[C@H]1F C7H11Br2FN2O
N -0.6833 -0.0886 -3.2019
C 0.3823 0.0702 -2.3806
O 1.4890 0.3625 -2.7812
C 0.0980 -0.1274 -0.8871
N 1.3421 0.0171 -0.1822
C 1.5992 -0.7806 0.9198
Br 1.9536 -2.7569 0.4289
C 0.4772 -0.8135 1.9456
C -0.2619 0.5226 2.0860
C -1.3615 0.6529 1.0409
Br -2.6053 2.0689 1.5497
C -0.9269 0.9015 -0.3926
F -0.3559 2.1484 -0.5154
H -1.5405 -0.4948 -2.8804
H -0.5163 -0.0425 -4.1907
H -0.3192 -1.1366 -0.7630
H 2.1101 0.1536 -0.8270
H 2.5577 -0.5156 1.3489
H -0.2381 -1.5930 1.6792
H 0.9065 -1.1145 2.8995
H 0.4183 1.3711 2.0213
H -0.7371 0.5544 3.0651
H -1.9737 -0.2489 1.0459
H -1.8142 0.8898 -1.0286